**Vibrations (computed, isolated molecules, harmonic)**

CC(C)C[C@@H](c1nnns1)N1COC[C@@H]1C(C)(C)C, C13H24N4OS

Frequencies (harmonic, cm-1): 37, 48, 62, 64, 72, 82, 109, 128, 166, 189, 207, 221, 227, 236, 242, 264, 275, 290, 304, 310, 319, 351, 368, 392, 404, 420, 430, 469, 542, 559, 596, 622, 678, 687, 713, 743, 769, 819, 829, 861, 879, 932, 938, 944, 951, 953, 959, 961, 973, 981, 1002, 1009, 1026, 1052, 1057, 1083, 1092, 1101, 1115, 1131, 1159, 1179, 1199, 1209, 1230, 1256, 1263, 1269, 1281, 1292, 1301, 1303, 1341, 1357, 1364, 1376, 1381, 1394, 1400, 1401, 1406, 1409, 1418, 1424, 1431, 1459, 1480, 1487, 1493, 1494, 1496, 1503, 1509, 1512, 1515, 1517, 1523, 1531, 1540, 3026, 3027, 3028, 3028, 3032, 3033, 3039, 3047, 3050, 3065, 3089, 3094, 3098, 3099, 3102, 3104, 3105, 3110, 3111, 3112, 3114, 3114, 3122, 3132
Zero-point energy: 976 kJ/mol
Entropy at 298.15 K (vibrations below 60 cm^-1 counted as 60): 605.6 J/(mol K)
Rotational constants (GHz): 0.403, 0.312, 0.221

CC(C)C[C@@H](c1nnns1)N1COC[C@H]1C(C)(C)C, C13H24N4OS

Frequencies (harmonic, cm-1): 34, 37, 51, 69, 70, 80, 95, 110, 163, 192, 203, 218, 230, 237, 248, 268, 280, 289, 295, 302, 322, 338, 362, 386, 408, 412, 428, 471, 531, 574, 592, 630, 656, 679, 700, 728, 773, 796, 829, 851, 895, 930, 934, 942, 951, 951, 960, 968, 973, 982, 1004, 1015, 1026, 1046, 1058, 1079, 1088, 1110, 1122, 1147, 1179, 1196, 1202, 1216, 1234, 1260, 1266, 1271, 1278, 1294, 1300, 1304, 1341, 1343, 1362, 1376, 1383, 1388, 1397, 1400, 1405, 1410, 1421, 1425, 1431, 1450, 1483, 1486, 1493, 1494, 1497, 1502, 1508, 1512, 1514, 1518, 1522, 1529, 1537, 3012, 3019, 3023, 3026, 3026, 3029, 3029, 3038, 3042, 3056, 3064, 3086, 3096, 3098, 3102, 3103, 3104, 3107, 3112, 3112, 3115, 3119, 3120, 3126
Zero-point energy: 975 kJ/mol
Entropy at 298.15 K (vibrations below 60 cm^-1 counted as 60): 609.0 J/(mol K)
Rotational constants (GHz): 0.390, 0.316, 0.217

C[C@@H](Oc1ccc2ccccc2c1)P(C)C, C14H17OP

Frequencies (harmonic, cm-1): 29, 36, 46, 109, 132, 177, 189, 195, 204, 231, 246, 258, 278, 289, 335, 382, 398, 411, 476, 489, 523, 530, 540, 629, 651, 662, 713, 728, 729, 755, 772, 785, 823, 830, 847, 870, 881, 895, 911, 947, 965, 970, 980, 984, 993, 1022, 1041, 1089, 1138, 1144, 1159, 1167, 1204, 1240, 1273, 1287, 1290, 1314, 1330, 1373, 1385, 1400, 1410, 1429, 1464, 1468, 1476, 1479, 1483, 1493, 1505, 1510, 1550, 1626, 1645, 1676, 3033, 3035, 3046, 3072, 3121, 3123, 3128, 3130, 3131, 3136, 3171, 3175, 3178, 3191, 3204, 3205, 3207
Zero-point energy: 719 kJ/mol
Entropy at 298.15 K (vibrations below 60 cm^-1 counted as 60): 521.2 J/(mol K)
Rotational constants (GHz): 1.100, 0.242, 0.227

Nc1ccc2c(c1)CCO2, C8H9NO

Frequencies (harmonic, cm-1): 118, 179, 205, 214, 302, 356, 425, 434, 474, 566, 615, 665, 688, 728, 764, 812, 826, 865, 878, 938, 947, 970, 1032, 1084, 1106, 1133, 1155, 1208, 1224, 1256, 1292, 1310, 1322, 1361, 1394, 1491, 1499, 1522, 1536, 1655, 1662, 1677, 3041, 3048, 3109, 3137, 3171, 3176, 3213, 3554, 3652
Zero-point energy: 413 kJ/mol
Entropy at 298.15 K (vibrations below 60 cm^-1 counted as 60): 368.8 J/(mol K)
Rotational constants (GHz): 3.347, 1.005, 0.784

C#Cn1nccc1C(=O)N(C)c1c(O)cc(N(C)C)c(N)c1NO, C15H18N6O3

Frequencies (harmonic, cm-1): 30, 36, 49, 63, 74, 86, 102, 131, 136, 151, 160, 164, 177, 184, 202, 229, 238, 249, 255, 292, 299, 319, 320, 342, 356, 363, 378, 403, 413, 423, 448, 474, 484, 498, 512, 522, 555, 576, 582, 611, 625, 641, 647, 686, 690, 707, 718, 767, 777, 815, 820, 837, 851, 888, 891, 900, 938, 951, 1011, 1058, 1070, 1075, 1094, 1103, 1123, 1146, 1150, 1168, 1184, 1192, 1215, 1228, 1237, 1270, 1272, 1297, 1328, 1347, 1363, 1387, 1411, 1416, 1430, 1443, 1452, 1470, 1476, 1487, 1490, 1495, 1503, 1508, 1511, 1524, 1530, 1549, 1583, 1628, 1656, 1675, 1731, 2220, 2972, 2977, 3054, 3082, 3084, 3133, 3135, 3138, 3161, 3220, 3254, 3270, 3464, 3467, 3493, 3581, 3743, 3757
Zero-point energy: 870 kJ/mol
Entropy at 298.15 K (vibrations below 60 cm^-1 counted as 60): 663.0 J/(mol K)
Rotational constants (GHz): 0.395, 0.190, 0.173

CS[C@@H]1CC[C@@H](Oc2ccccc2)C1=O, C12H14O2S

Frequencies (harmonic, cm-1): 24, 41, 65, 88, 105, 148, 168, 182, 213, 251, 264, 315, 351, 420, 423, 473, 513, 564, 607, 622, 656, 700, 702, 741, 764, 770, 812, 833, 842, 872, 903, 918, 968, 978, 986, 995, 996, 1015, 1018, 1048, 1062, 1098, 1106, 1153, 1170, 1191, 1197, 1202, 1238, 1267, 1268, 1310, 1326, 1337, 1354, 1361, 1363, 1371, 1470, 1481, 1492, 1492, 1500, 1532, 1639, 1649, 1787, 3049, 3066, 3073, 3088, 3101, 3119, 3137, 3142, 3154, 3184, 3191, 3204, 3212, 3232
Zero-point energy: 620 kJ/mol
Entropy at 298.15 K (vibrations below 60 cm^-1 counted as 60): 497.6 J/(mol K)
Rotational constants (GHz): 1.398, 0.278, 0.246